**Isomers of C14H26N2O4S3, computed (gas phase, 298.15 K, ±0.3 kcal/mol)**

isomer: relative enthalpy (kcal/mol)
- CCO[C@H]1C[C@@H](C(=O)C[C@]2(S)NCC[C@H]2S(N)(=O)=O)CCCS1: 3.1
- CCO[C@H]1C[C@H](C(=O)C[C@]2(S)NCC[C@@H]2S(N)(=O)=O)CCCS1: 1.8
- CCO[C@H]1C[C@H](C(=O)C[C@@]2(S)NCC[C@@H]2S(N)(=O)=O)CCCS1: 1.7
- CCO[C@H]1C[C@H](C(=O)C[C@@]2(S)NCC[C@H]2S(N)(=O)=O)CCCS1: 0.0